**Enthalpies of homolysis (computed, gas phase, 298.15 K, machine-learned potential, ±2 kJ/mol)**

NC(=O)c1nc(Br)co1:

| bond | radicals formed | enthalpy of homolysis (kJ/mol) |
| --- | --- | --- |
| C-Br | NC(=O)c1n[c]co1 + [Br] (bromine atom) | 356 |
| C-N | [NH2] (amino radical) + O=[C]c1nc(Br)co1 | 436 |
| C-C | N[C]=O + Brc1co[c]n1 | 451 |
| N-H | [NH]C(=O)c1nc(Br)co1 + [H] (hydrogen atom) | 487 |
| C-H | NC(=O)c1nc(Br)[c]o1 + [H] (hydrogen atom) | 516 |

NC(=O)c1nc(C(=O)O)co1:

| bond | radicals formed | enthalpy of homolysis (kJ/mol) |
| --- | --- | --- |
| C-N | [NH2] (amino radical) + O=[C]c1nc(C(=O)O)co1 | 437 |
| C-C | N[C]=O + O=C(O)c1co[c]n1 | 450 |
| C-O | NC(=O)c1nc([C]=O)co1 + [OH] (hydroxyl radical) | 459 |
| C-C | NC(=O)c1n[c]co1 + O=[C]O | 464 |
| O-H | NC(=O)c1nc(C([O])=O)co1 + [H] (hydrogen atom) | 464 |
| N-H | [NH]C(=O)c1nc(C(=O)O)co1 + [H] (hydrogen atom) | 487 |
| C-H | NC(=O)c1nc(C(=O)O)[c]o1 + [H] (hydrogen atom) | 514 |

NC(=O)c1nc(C(F)(F)F)co1:

| bond | radicals formed | enthalpy of homolysis (kJ/mol) |
| --- | --- | --- |
| C-N | [NH2] (amino radical) + O=[C]c1nc(C(F)(F)F)co1 | 438 |
| C-C | N[C]=O + FC(F)(F)c1co[c]n1 | 452 |
| C-C | NC(=O)c1n[c]co1 + F[C](F)F | 480 |
| N-H | [NH]C(=O)c1nc(C(F)(F)F)co1 + [H] (hydrogen atom) | 488 |
| C-F | NC(=O)c1nc([C](F)F)co1 + [F] (fluorine atom) | 507 |
| C-H | NC(=O)c1nc(C(F)(F)F)[c]o1 + [H] (hydrogen atom) | 516 |

NC(=O)c1nc(C=O)co1:

| bond | radicals formed | enthalpy of homolysis (kJ/mol) |
| --- | --- | --- |
| C-H | NC(=O)c1nc([C]=O)co1 + [H] (hydrogen atom) | 385 |
| C-C | NC(=O)c1n[c]co1 + [CH]=O (formyl radical) | 435 |
| C-N | [NH2] (amino radical) + O=[C]c1nc(C=O)co1 | 436 |
| C-C | N[C]=O + O=Cc1co[c]n1 | 449 |
| N-H | [NH]C(=O)c1nc(C=O)co1 + [H] (hydrogen atom) | 487 |
| C-H | NC(=O)c1nc(C=O)[c]o1 + [H] (hydrogen atom) | 514 |

NC(=O)c1nc(Cc2ccccc2)co1:

| bond | radicals formed | enthalpy of homolysis (kJ/mol) |
| --- | --- | --- |
| C-H | NC(=O)c1nc([CH]c2ccccc2)co1 + [H] (hydrogen atom) | 348 |
| C-C | [CH2]c1coc(C(N)=O)n1 + [c]1ccccc1 (phenyl radical) | 388 |
| C-C | NC(=O)c1n[c]co1 + [CH2]c1ccccc1 (benzyl radical) | 417 |
| C-N | [NH2] (amino radical) + O=[C]c1nc(Cc2ccccc2)co1 | 437 |
| C-C | N[C]=O + [c]1nc(Cc2ccccc2)co1 | 448 |
| C-H | NC(=O)c1nc(Cc2c[c]ccc2)co1 + [H] (hydrogen atom) | 472 |
| C-H | NC(=O)c1nc(Cc2[c]cccc2)co1 + [H] (hydrogen atom) | 472 |
| C-H | NC(=O)c1nc(Cc2cc[c]cc2)co1 + [H] (hydrogen atom) | 473 |
| N-H | [NH]C(=O)c1nc(Cc2ccccc2)co1 + [H] (hydrogen atom) | 486 |
| C-H | NC(=O)c1nc(Cc2ccccc2)[c]o1 + [H] (hydrogen atom) | 511 |

NC(=O)c1nc(N)co1:

| bond | radicals formed | enthalpy of homolysis (kJ/mol) |
| --- | --- | --- |
| N-H | [NH]c1coc(C(N)=O)n1 + [H] (hydrogen atom) | 372 |
| C-N | [NH2] (amino radical) + Nc1coc([C]=O)n1 | 431 |
| C-C | N[C]=O + Nc1co[c]n1 | 449 |
| C-N | NC(=O)c1n[c]co1 + [NH2] (amino radical) | 462 |
| N-H | [NH]C(=O)c1nc(N)co1 + [H] (hydrogen atom) | 483 |
| C-H | NC(=O)c1nc(N)[c]o1 + [H] (hydrogen atom) | 500 |